Calculated enthalpies of homolysis (gas phase, 298.15 K, ±0.6 kcal/mol)

**CS(=O)(=O)COc1cccc(C=O)c1**

| bond | radicals formed | enthalpy of homolysis (kcal/mol) |
| --- | --- | --- |
| C-S | [CH3] + O=Cc1cccc(OC[S](=O)=O)c1 | 72.4 |
| C-S | C[S](=O)=O + [CH2]Oc1cccc(C=O)c1 | 65.6 |
| C-O | [CH2]S(C)(=O)=O + [O]c1cccc(C=O)c1 | 66.8 |
| C-O | CS(=O)(=O)C[O] + O=Cc1c[c]ccc1 | 102.0 |
| C-C | CS(=O)(=O)COc1c[c]ccc1 + [CH]=O | 98.9 |
| C-H | [CH2]S(=O)(=O)COc1cccc(C=O)c1 + [H] | 105.4 |
| C-H | CS(=O)(=O)[CH]Oc1cccc(C=O)c1 + [H] | 96.8 |
| C-H | CS(=O)(=O)COc1[c]ccc(C=O)c1 + [H] | 113.1 |
| C-H | CS(=O)(=O)COc1c[c]cc(C=O)c1 + [H] | 113.1 |
| C-H | CS(=O)(=O)COc1cc[c]c(C=O)c1 + [H] | 114.4 |
| C-H | CS(=O)(=O)COc1cccc([C]=O)c1 + [H] | 91.3 |
| C-H | CS(=O)(=O)COc1[c]c(C=O)ccc1 + [H] | 114.0 |

**CS(=O)(=O)COc1cccc(CN)c1**

| bond | radicals formed | enthalpy of homolysis (kcal/mol) |
| --- | --- | --- |
| C-S | [CH3] + NCc1cccc(OC[S](=O)=O)c1 | 70.9 |
| C-S | C[S](=O)=O + [CH2]Oc1cccc(CN)c1 | 66.2 |
| C-O | [CH2]S(C)(=O)=O + NCc1cccc([O])c1 | 65.6 |
| C-O | CS(=O)(=O)C[O] + NCc1c[c]ccc1 | 102.5 |
| C-C | CS(=O)(=O)COc1c[c]ccc1 + [CH2]N | 95.9 |
| C-N | [CH2]c1cccc(OCS(C)(=O)=O)c1 + [NH2] | 73.6 |
| C-H | [CH2]S(=O)(=O)COc1cccc(CN)c1 + [H] | 104.9 |
| C-H | CS(=O)(=O)[CH]Oc1cccc(CN)c1 + [H] | 96.3 |
| C-H | CS(=O)(=O)COc1[c]ccc(CN)c1 + [H] | 114.1 |
| C-H | CS(=O)(=O)COc1c[c]cc(CN)c1 + [H] | 112.7 |
| C-H | CS(=O)(=O)COc1cc[c]c(CN)c1 + [H] | 113.6 |
| C-H | CS(=O)(=O)COc1cccc([CH]N)c1 + [H] | 79.1 |
| N-H | CS(=O)(=O)COc1cccc(C[NH])c1 + [H] | 100.7 |
| C-H | CS(=O)(=O)COc1[c]c(CN)ccc1 + [H] | 112.3 |